Calculated forces (±0.009 eV/Å), one bond to hydrogen stretched or pressed. Atoms in the order of the SMILES, hydrogens last

molecule	bond	relaxed length (Å)	length (Å)	force on H, away from its neighbour (eV/Å)	energy above the relaxed shape (eV)
COC(=O)[C@H]1[C@@H]2[C@@H](c3ccc(C#N)cc3)[C@H]12	C7–H22	1.088	1.305	-3.861	0.519
CCCC(=O)/N=C/N	C1–H10	1.091	1.200	-2.600	0.157